# Bonds broken and formed (calculated, gas phase, 298.15 K, bond dissociation enthalpies in kJ/mol, machine-learned potential, ±2 kJ/mol)

S=C(NCCl)Nc1cccs1 + [H][H] -> Nc1cccs1 + S=CNCCl; broken N-C in S=C(NCCl)Nc1cccs1 299, H-H in [H][H] 435; formed N-H in Nc1cccs1 339, C-H in S=CNCCl 385; ΔH 734 - 724 = 10 kJ/mol